A distorted molecule, computed positions (Å) and forces (eV/Å, ±0.009). Atoms in the order of the SMILES, hydrogens last

CC(=O)NCC(=O)/N=C\Cc1ccccc1:

Energy above the relaxed shape: 0.765 eV

Positions:
C1 1.733 1.554 3.712
C2 0.664 1.301 2.586
O3 0.696 0.309 1.990
N4 -0.213 2.306 2.341
C5 -0.965 2.246 1.130
C6 -0.090 2.499 -0.038
O7 0.962 3.035 -0.068
N8 -0.775 2.136 -1.268
C9 -0.427 1.126 -1.932
C10 0.630 0.094 -1.573
C11 0.094 -1.280 -1.589
C12 -0.372 -1.865 -0.449
C13 -0.955 -3.126 -0.461
C14 -1.053 -3.831 -1.625
C15 -0.653 -3.261 -2.852
C16 -0.083 -1.995 -2.775
H17 2.658 1.778 3.291
H18 1.465 2.444 4.339
H19 1.778 0.686 4.301
H20 0.032 3.173 2.737
H21 -1.740 2.984 1.178
H22 -1.460 1.254 1.080
H23 -0.987 0.914 -2.831
H24 1.036 0.336 -0.612
H25 1.431 0.199 -2.356
H26 -0.212 -1.336 0.548
H27 -1.320 -3.585 0.465
H28 -1.548 -4.759 -1.670
H29 -0.761 -3.729 -3.802
H30 0.280 -1.568 -3.719

Forces:
C1 -3.001 1.878 -0.086
C2 1.898 4.199 3.656
O3 -0.256 -4.781 -3.022
N4 -0.124 -0.620 0.410
C5 -0.284 -0.776 1.173
C6 -1.950 -1.175 -2.928
O7 1.554 0.786 0.649
N8 0.282 0.921 1.259
C9 0.204 -1.044 0.073
C10 0.713 1.067 -1.367
C11 -0.542 -0.582 -0.949
C12 0.181 0.558 2.977
C13 -0.013 -0.251 1.037
C14 -0.257 0.379 -1.832
C15 0.325 0.875 1.813
C16 0.517 0.216 -1.539
H17 1.539 0.101 -0.972
H18 0.099 -0.848 -0.346
H19 0.151 -1.050 0.777
H20 0.049 1.000 0.256
H21 -0.477 0.438 -0.215
H22 0.390 0.600 -0.274
H23 -0.105 -0.002 -0.354
H24 0.412 0.089 0.533
H25 -0.537 -0.089 0.760
H26 -0.369 -0.697 -1.466
H27 0.227 0.327 -0.359
H28 -0.381 -1.116 0.244
H29 -0.093 -0.442 -0.328
H30 -0.154 0.039 0.420